Relaxed molecules, calculated positions (Å). Atoms in the order of the SMILES, hydrogens last

## CC(=O)OC(=O)CCC(=O)N(C)C

atom x y z
C1 -1.000 0.379 3.273
C2 0.428 0.605 3.668
O3 0.830 0.773 4.776
O4 1.374 0.496 2.642
C5 1.105 0.998 1.411
O6 0.274 1.840 1.202
C7 2.031 0.430 0.371
C8 1.325 0.352 -0.970
C9 0.116 -0.565 -0.863
O10 -0.161 -1.094 0.208
N11 -0.619 -0.773 -1.983
C12 -1.837 -1.553 -1.882
C13 -0.450 -0.021 -3.208
H14 -1.526 -0.007 4.141
H15 -1.436 1.328 2.976
H16 -1.067 -0.305 2.431
H17 2.896 1.092 0.301
H18 2.375 -0.546 0.699
H19 2.011 -0.017 -1.732
H20 0.997 1.346 -1.275
H21 -2.711 -0.903 -1.802
H22 -1.942 -2.171 -2.772
H23 -1.781 -2.178 -1.000
H24 -1.151 0.815 -3.263
H25 0.558 0.363 -3.295
H26 -0.637 -0.680 -4.056

## C=CC[C@@H](O)CC(=O)Cc1ccc(Cl)cc1

atom x y z
C1 0.970 1.293 -4.601
C2 -0.096 1.591 -3.861
C3 -0.692 0.668 -2.847
C4 -0.722 1.280 -1.455
O5 -1.560 2.422 -1.518
C6 -1.238 0.289 -0.424
C7 -1.243 0.839 0.981
O8 -1.071 2.019 1.218
C9 -1.429 -0.160 2.106
C10 -0.131 -0.896 2.337
C11 0.989 -0.201 2.797
C12 2.200 -0.850 2.990
C13 2.293 -2.209 2.714
Cl14 3.801 -3.024 2.949
C15 1.195 -2.921 2.255
C16 -0.013 -2.257 2.068
H17 1.465 0.334 -4.513
H18 1.375 1.995 -5.316
H19 -0.572 2.558 -3.963
H20 -1.723 0.427 -3.121
H21 -0.126 -0.265 -2.819
H22 0.293 1.580 -1.176
H23 -1.510 2.835 -0.649
H24 -0.645 -0.629 -0.431
H25 -2.266 0.004 -0.671
H26 -2.213 -0.870 1.841
H27 -1.728 0.391 2.995
H28 0.912 0.859 3.001
H29 3.067 -0.312 3.347
H30 1.287 -3.977 2.048
H31 -0.872 -2.810 1.713

C4 [C@@H]: H22, O5, C6 clockwise seen from C3

## C=C/C=C/[C@@H](C=O)C(C)(C)C

atom x y z
C1 1.230 4.363 0.252
C2 0.810 3.204 0.771
C3 0.950 1.925 0.097
C4 0.525 0.765 0.616
C5 0.670 -0.563 -0.062
C6 1.571 -1.435 0.783
O7 2.520 -2.045 0.354
C8 -0.689 -1.271 -0.347
C9 -1.522 -0.371 -1.256
C10 -0.419 -2.591 -1.067
C11 -1.470 -1.549 0.938
H12 1.707 4.401 -0.717
H13 1.109 5.294 0.785
H14 0.336 3.192 1.745
H15 1.423 1.932 -0.880
H16 0.064 0.776 1.600
H17 1.178 -0.429 -1.020
H18 1.316 -1.488 1.858
H19 -0.994 -0.166 -2.189
H20 -1.748 0.581 -0.778
H21 -2.464 -0.862 -1.501
H22 -1.361 -3.065 -1.339
H23 0.142 -3.286 -0.441
H24 0.157 -2.428 -1.979
H25 -2.409 -2.044 0.691
H26 -0.922 -2.206 1.614
H27 -1.713 -0.631 1.472

C5 [C@@H]: H17, C6, C8 clockwise seen from C4
C3=C4 E: C2 and C5 on opposite sides

## CC(=O)O[C@@H]1CC[C@H]([S@](C)=O)C1

atom x y z
C1 1.370 -2.406 1.959
C2 1.578 -0.935 1.787
O3 2.638 -0.363 1.781
O4 0.399 -0.308 1.608
C5 0.464 1.079 1.238
C6 -0.984 1.516 1.106
C7 -1.423 0.863 -0.207
C8 -0.185 0.967 -1.113
S9 0.145 -0.541 -2.073
C10 -1.399 -0.568 -2.991
O11 0.091 -1.693 -1.138
C12 1.013 1.242 -0.177
H13 0.993 -2.798 1.014
H14 0.621 -2.595 2.723
H15 2.310 -2.879 2.219
H16 1.042 1.622 1.981
H17 -1.019 2.604 1.029
H18 -1.584 1.210 1.961
H19 -2.301 1.334 -0.645
H20 -1.642 -0.192 -0.025
H21 -0.282 1.752 -1.866
H22 -2.228 -0.640 -2.291
H23 -1.474 0.328 -3.604
H24 -1.368 -1.451 -3.622
H25 1.864 0.587 -0.356
H26 1.359 2.267 -0.303

C8 [C@H]: H21, S9, C12 anticlockwise seen from C7

## C=C[C@@H](CC(=O)O)N/C=C/C(=C)C

atom x y z
C1 3.295 1.746 -1.296
C2 2.767 0.593 -0.896
C3 1.298 0.399 -0.651
C4 0.632 -0.408 -1.776
C5 1.209 -1.786 -1.943
O6 1.931 -2.356 -1.164
O7 0.803 -2.354 -3.093
N8 1.094 -0.195 0.655
C9 -0.162 -0.208 1.231
C10 -1.233 0.525 0.867
C11 -2.499 0.515 1.588
C12 -3.527 1.275 1.175
C13 -2.634 -0.362 2.800
H14 2.680 2.626 -1.444
H15 4.354 1.845 -1.482
H16 3.398 -0.276 -0.751
H17 0.832 1.385 -0.639
H18 0.708 0.116 -2.728
H19 -0.431 -0.533 -1.561
H20 1.190 -3.239 -3.111
H21 1.613 -1.050 0.780
H22 -0.227 -0.862 2.090
H23 -1.182 1.181 0.007
H24 -4.471 1.275 1.702
H25 -3.437 1.913 0.306
H26 -2.463 -1.409 2.548
H27 -3.630 -0.271 3.225
H28 -1.907 -0.087 3.565

C3 [C@@H]: H17, C4, N8 clockwise seen from C2
C9=C10 E: N8 and C11 on opposite sides

## C=C[C@@H]1C[C@H]1OC

atom x y z
C1 0.398 -2.672 -0.016
C2 0.621 -1.518 -0.649
C3 0.780 -0.196 -0.010
C4 0.586 0.009 1.475
C5 -0.435 0.529 0.531
O6 -0.512 1.907 0.396
C7 -1.001 2.272 -0.879
H8 0.255 -3.588 -0.570
H9 0.359 -2.734 1.062
H10 0.663 -1.521 -1.732
H11 1.502 0.465 -0.469
H12 0.328 -0.839 2.089
H13 1.217 0.750 1.940
H14 -1.382 0.003 0.455
H15 -2.000 1.865 -1.048
H16 -0.335 1.914 -1.669
H17 -1.045 3.357 -0.906

## C#C[C@@H](CN)Cc1ccco1

atom x y z
C1 -0.655 1.556 -3.408
C2 -0.463 1.295 -2.247
C3 -0.250 0.936 -0.844
C4 -1.574 0.515 -0.197
N5 -2.108 -0.668 -0.861
C6 0.823 -0.165 -0.735
C7 1.158 -0.482 0.673
C8 0.925 -1.555 1.471
C9 1.465 -1.231 2.759
C10 1.979 0.016 2.644
O11 1.801 0.493 1.383
H12 -0.812 1.801 -4.430
H13 0.112 1.821 -0.316
H14 -2.251 1.375 -0.214
H15 -1.378 0.262 0.845
H16 -2.932 -0.999 -0.379
H17 -2.390 -0.434 -1.805
H18 1.717 0.162 -1.266
H19 0.452 -1.067 -1.215
H20 0.425 -2.459 1.171
H21 1.471 -1.843 3.643
H22 2.484 0.672 3.328

C3 [C@@H]: H13, C4, C6 clockwise seen from C2